## Electron affinities of radicals (calculated, gas phase, 298.15 K, from a machine-learned potential, ±0.6 kcal/mol)

radical: anion; electron affinity (kcal/mol)
CC(C)CC([NH])CCc1ccccc1: CC(C)CC([NH-])CCc1ccccc1; 26.5
NC(=O)[CH]C=Cc1cccc(F)c1: NC(=O)[CH-]C=Cc1cccc(F)c1; 47.7
C=CS(=O)(=O)C[CH]C#N: C=CS(=O)(=O)C[CH-]C#N; 53.7
C=CS(=O)(=O)[CH]CC#N: C=CS(=O)(=O)[CH-]CC#N; 63.5
[NH]C(=O)CC=Cc1cccc(F)c1: [NH-]C(=O)CC=Cc1cccc(F)c1; 72.4